## Calculated conformers (gas phase, atoms numbered as in the SMILES, hydrogens last, from a machine-learned potential, ±0.4 kJ/mol)

### Nc1ccc(/C=C/C=C/CF)cc1

| conformer | shape | ΔE (kJ/mol) |
| --- | --- | --- |
| 1 | H14-N1-C2-C3 -157°; C4-C5-C6-C7 2°; C6-C7-C8-C9 -179°; C8-C9-C10-F11 119° | 0.0 |
| 2 | H14-N1-C2-C3 26°; C4-C5-C6-C7 12°; C6-C7-C8-C9 30°; C8-C9-C10-F11 -123° | 12.8 |

### Nc1ccc(/C=C\C=C\CF)cc1

| conformer | shape | ΔE (kJ/mol) |
| --- | --- | --- |
| 1 | H14-N1-C2-C3 157°; C4-C5-C6-C7 144°; C6-C7-C8-C9 175°; C8-C9-C10-F11 121° | 0.0 |
| 2 | H14-N1-C2-C3 27°; C4-C5-C6-C7 -39°; C6-C7-C8-C9 175°; C8-C9-C10-F11 -120° | 0.6 |
| 3 | H14-N1-C2-C3 -26°; C4-C5-C6-C7 144°; C6-C7-C8-C9 176°; C8-C9-C10-F11 2° | 1.7 |
| 4 | H14-N1-C2-C3 156°; C4-C5-C6-C7 141°; C6-C7-C8-C9 -40°; C8-C9-C10-F11 1° | 17.0 |
| 5 | H14-N1-C2-C3 157°; C4-C5-C6-C7 -42°; C6-C7-C8-C9 -38°; C8-C9-C10-F11 1° | 17.6 |

### Nc1ccc(/C=C/C=C\S)cc1

| conformer | shape | ΔE (kJ/mol) |
| --- | --- | --- |
| 1 | H13-N1-C2-C3 -156°; C4-C5-C6-C7 178°; C6-C7-C8-C9 179°; C8-C9-S10-H21 167° | 0.0 |
| 2 | H13-N1-C2-C3 -158°; C4-C5-C6-C7 -5°; C6-C7-C8-C9 178°; C8-C9-S10-H21 -12° | 2.5 |
| 3 | H13-N1-C2-C3 156°; C4-C5-C6-C7 -166°; C6-C7-C8-C9 24°; C8-C9-S10-H21 167° | 11.8 |
| 4 | H13-N1-C2-C3 -27°; C4-C5-C6-C7 14°; C6-C7-C8-C9 40°; C8-C9-S10-H21 9° | 13.7 |

### Nc1ccc(/C=C\C=C\S)cc1

| conformer | shape | ΔE (kJ/mol) |
| --- | --- | --- |
| 1 | H13-N1-C2-C3 -28°; C4-C5-C6-C7 38°; C6-C7-C8-C9 -174°; C8-C9-S10-H21 170° | 0.0 |
| 2 | H13-N1-C2-C3 -28°; C4-C5-C6-C7 -90°; C6-C7-C8-C9 -180°; C8-C9-S10-H21 0° | 6.2 |
| 3 | H13-N1-C2-C3 -28°; C4-C5-C6-C7 41°; C6-C7-C8-C9 36°; C8-C9-S10-H21 0° | 14.7 |
| 4 | H13-N1-C2-C3 -26°; C4-C5-C6-C7 38°; C6-C7-C8-C9 39°; C8-C9-S10-H21 -156° | 15.0 |